Calculated heats of reaction (gas phase, 298.15 K, ±3 kJ/mol)

reaction: heat of reaction (kJ/mol)
C#CCC#CC + methane (C) -> propyne (C#CC) + ethylacetylene (C#CCC): 11.3
C=C(C)N(C(=O)O)[N+](=O)[O-] + methane (C) -> C=CN(C(=O)O)[N+](=O)[O-] + ethane (CC): 35.5
CC(=O)c1cccnc1C(=O)N=[N+]=[N-] + methane (C) -> CC(=O)c1cccnc1C + [N-]=[N+]=NC=O: 17.1
CSCSc1cn(C=O)c(F)c1S(C)(=O)=O + hydrogen peroxide (OO) -> CS(=O)CSc1cn(C=O)c(F)c1S(C)(=O)=O + water (O): -216.0